Geometry and vibrations, calculated (isolated molecules, Å, at the energy minimum):

C#CCC[C@@H](N=O)[S@@](C)=O, C6H9NO2S:

Harmonic vibrations (cm^-1): 40, 54, 74, 104, 155, 168, 205, 257, 278, 286, 334, 358, 370, 444, 536, 646, 650, 659, 694, 721, 776, 859, 909, 950, 971, 1027, 1054, 1109, 1127, 1156, 1217, 1252, 1329, 1338, 1365, 1394, 1452, 1471, 1479, 1490, 1575, 2174, 3053, 3060, 3063, 3085, 3106, 3128, 3155, 3177, 3461
Zero-point energy: 89.8 kcal/mol
Entropy at 298.15 K (vibrations below 60 cm^-1 counted as 60): 449.5 J/(mol K)
Rotational constants (GHz): 1.925, 0.698, 0.651

19
C6H9NO2S
C 0.9812 -2.3751 2.3481
C -0.0178 -2.0371 1.7638
C -1.2068 -1.5813 1.0451
C -1.1205 -0.1005 0.6605
C 0.0762 0.2027 -0.2148
N 0.0565 -0.3883 -1.5736
O -1.0503 -0.7012 -1.9454
S 0.1420 2.0319 -0.4482
C 1.5139 2.1058 -1.6094
O -1.0779 2.4160 -1.1855
H 1.8490 -2.6924 2.8708
H -1.3476 -2.1911 0.1531
H -2.0851 -1.7325 1.6724
H -1.0410 0.5041 1.5652
H -2.0262 0.1969 0.1357
H 1.0293 -0.0741 0.2386
H 2.3828 1.6133 -1.1758
H 1.7167 3.1638 -1.7546
H 1.2257 1.6392 -2.5459

OC[C@@H](F)Cl, C2H4ClFO:

Harmonic vibrations (cm^-1): 138, 217, 334, 372, 425, 482, 830, 897, 1075, 1094, 1133, 1229, 1277, 1368, 1403, 1431, 1499, 3048, 3130, 3143, 3837
Zero-point energy: 40.5 kcal/mol
Entropy at 298.15 K (vibrations below 60 cm^-1 counted as 60): 316.3 J/(mol K)
Rotational constants (GHz): 7.939, 2.433, 1.962

9
C2H4ClFO
O -0.7106 0.0370 -1.4835
C 0.1778 -0.4536 -0.5078
C 0.2178 0.4739 0.6823
F -1.0307 0.5255 1.2430
Cl 1.3638 -0.1286 1.8861
H -1.5979 0.0074 -1.1185
H -0.0939 -1.4528 -0.1603
H 1.1654 -0.4950 -0.9594
H 0.5082 1.4862 0.4182

C#C/C=C/Cc1ccc(C)cc1, C12H12:

Harmonic vibrations (cm^-1): 17, 36, 49, 112, 136, 155, 180, 287, 314, 376, 407, 413, 427, 479, 515, 615, 626, 650, 651, 718, 761, 788, 826, 849, 854, 950, 962, 984, 989, 999, 1012, 1041, 1043, 1065, 1129, 1201, 1202, 1231, 1246, 1280, 1326, 1330, 1349, 1374, 1418, 1444, 1480, 1497, 1502, 1558, 1624, 1667, 1682, 2159, 3024, 3039, 3059, 3106, 3128, 3160, 3166, 3166, 3171, 3181, 3184, 3464
Zero-point energy: 124.1 kcal/mol
Entropy at 298.15 K (vibrations below 60 cm^-1 counted as 60): 454.9 J/(mol K)
Rotational constants (GHz): 1.852, 0.455, 0.420

24
C12H12
C -0.2541 3.3871 3.7328
C -0.0233 2.4462 3.0114
C 0.2269 1.3518 2.1324
C 1.0414 0.3371 2.4484
C 1.3397 -0.8374 1.5593
C 0.6377 -0.8082 0.2313
C 1.2171 -0.1808 -0.8695
C 0.5502 -0.1184 -2.0875
C -0.7161 -0.6809 -2.2423
C -1.4218 -0.6432 -3.5683
C -1.2958 -1.3044 -1.1384
C -0.6295 -1.3671 0.0801
H -0.4522 4.2104 4.3723
H -0.2763 1.3666 1.1736
H 1.5340 0.3457 3.4139
H 1.0749 -1.7520 2.0966
H 2.4209 -0.8857 1.4039
H 2.1979 0.2673 -0.7710
H 1.0193 0.3746 -2.9294
H -1.1665 -1.5175 -4.1683
H -1.1402 0.2411 -4.1371
H -2.5023 -0.6361 -3.4374
H -2.2804 -1.7446 -1.2324
H -1.1014 -1.8517 0.9256

C#C/C=C\Cc1ccc(C)cc1, C12H12:

Harmonic vibrations (cm^-1): 15, 21, 26, 87, 128, 177, 261, 279, 337, 354, 392, 413, 453, 496, 576, 618, 643, 651, 656, 721, 732, 787, 823, 853, 859, 924, 938, 961, 986, 987, 1009, 1042, 1065, 1071, 1129, 1197, 1203, 1225, 1244, 1262, 1318, 1331, 1352, 1418, 1423, 1444, 1485, 1495, 1504, 1554, 1624, 1664, 1669, 2155, 3039, 3044, 3095, 3104, 3126, 3163, 3164, 3166, 3180, 3183, 3186, 3463
Zero-point energy: 124.3 kcal/mol
Entropy at 298.15 K (vibrations below 60 cm^-1 counted as 60): 452.1 J/(mol K)
Rotational constants (GHz): 2.357, 0.441, 0.400

24
C12H12
C -0.9666 2.4977 3.7812
C -1.5602 1.6101 3.2157
C -2.2603 0.5464 2.5730
C -2.2524 0.3405 1.2478
C -1.5059 1.1698 0.2509
C -0.4113 0.3701 -0.4153
C -0.4559 0.0629 -1.7698
C 0.5561 -0.6877 -2.3651
C 1.6366 -1.1494 -1.6217
C 2.7287 -1.9647 -2.2540
C 1.6784 -0.8385 -0.2597
C 0.6714 -0.0943 0.3352
H -0.4508 3.2821 4.2763
H -2.8163 -0.1236 3.2148
H -2.8021 -0.5092 0.8609
H -1.0825 2.0420 0.7498
H -2.1982 1.5291 -0.5127
H -1.2850 0.4152 -2.3702
H 0.5026 -0.9135 -3.4223
H 3.7065 -1.5227 -2.0643
H 2.5915 -2.0328 -3.3313
H 2.7436 -2.9777 -1.8515
H 2.5116 -1.1841 0.3393
H 0.7203 0.1324 1.3931